Relaxed molecules: computed positions (Å); atoms in the order of the SMILES, hydrogens last

atom x y z
C1 -1.003 -1.495 0.818
N2 -0.794 -0.580 -0.285
C3 -1.312 0.765 -0.100
C4 -0.460 1.576 0.843
C5 0.873 1.844 0.541
C6 1.631 2.576 1.445
N7 1.161 3.048 2.605
C8 -0.117 2.789 2.883
C9 -0.959 2.063 2.044
C10 -0.070 -0.852 -1.403
O11 0.159 0.004 -2.249
C12 0.445 -2.265 -1.584
C13 1.098 -2.408 -2.941
F14 1.551 -3.717 -3.070
H15 -0.608 -1.064 1.740
H16 -0.500 -2.438 0.641
H17 -2.068 -1.687 0.954
H18 -2.328 0.690 0.293
H19 -1.344 1.237 -1.078
H20 1.306 1.497 -0.388
H21 2.668 2.799 1.230
H22 -0.488 3.177 3.823
H23 -1.987 1.885 2.330
H24 1.174 -2.500 -0.807
H25 -0.367 -2.987 -1.493
H26 1.948 -1.742 -3.049
H27 0.392 -2.215 -3.745

Bonds of each atom but hydrogen, with their lengths:
C1: N2 1.448, H15 1.092, H16 1.083, H17 1.091
N2: C1 1.448, C3 1.453, C10 1.359
C3: N2 1.453, C4 1.508, H18 1.092, H19 1.086
C4: C3 1.508, C5 1.393, C9 1.389
C5: C4 1.393, C6 1.388, H20 1.082
C6: C5 1.388, N7 1.338, H21 1.082
N7: C6 1.338, C8 1.333
C8: N7 1.333, C9 1.393, H22 1.082
C9: C4 1.389, C8 1.393, H23 1.082
C10: N2 1.359, O11 1.225, C12 1.515
O11: C10 1.225
C12: C10 1.515, C13 1.513, H24 1.091, H25 1.090
C13: C12 1.513, F14 1.391, H26 1.085, H27 1.087
F14: C13 1.391

Double bond: C10=O11
Aromatic bonds: C4:C5, C4:C9, C5:C6, C6:N7, N7:C8, C8:C9

SMILES: CN(Cc1ccncc1)C(=O)CCF

---

atom x y z
N1 -3.654 2.006 -0.086
C2 -3.106 1.944 1.187
C3 -1.957 1.332 1.536
C4 -1.061 0.672 0.617
C5 0.096 0.089 0.986
C6 1.033 -0.605 0.103
C7 2.297 -0.953 0.593
C8 3.225 -1.605 -0.210
C9 2.907 -1.928 -1.523
C10 1.650 -1.597 -2.023
C11 0.724 -0.948 -1.219
H12 -4.269 2.785 -0.244
H13 -3.010 1.879 -0.849
H14 -3.724 2.393 1.953
H15 -1.696 1.331 2.585
H16 -1.343 0.642 -0.430
H17 0.382 0.137 2.032
H18 2.552 -0.701 1.614
H19 4.196 -1.860 0.190
H20 3.625 -2.437 -2.150
H21 1.386 -1.855 -3.039
H22 -0.254 -0.721 -1.621

Bonds of each atom but hydrogen, with their lengths:
N1: C2 1.387, H12 1.005, H13 1.006
C2: N1 1.387, C3 1.348, H14 1.082
C3: C2 1.348, C4 1.443, H15 1.081
C4: C3 1.443, C5 1.347, H16 1.085
C5: C4 1.347, C6 1.463, H17 1.085
C6: C5 1.463, C7 1.400, C11 1.400
C7: C6 1.400, C8 1.390, H18 1.082
C8: C7 1.390, C9 1.389, H19 1.081
C9: C8 1.389, C10 1.393, H20 1.081
C10: C9 1.393, C11 1.387, H21 1.081
C11: C6 1.400, C10 1.387, H22 1.081

Double bonds: C2=C3, C4=C5
Aromatic bonds: C6:C7, C6:C11, C7:C8, C8:C9, C9:C10, C10:C11

C2=C3 Z: N1 and C4 on the same side
C4=C5 E: C3 and C6 on opposite sides

SMILES: N/C=C\C=C\c1ccccc1